Computed bonds broken and formed (gas phase, 298.15 K, bond dissociation enthalpies in kcal/mol, ±0.6 kcal/mol)

CN(C)C1CCCC(F)C1 + [H][H] → CN(C)C1CCCCC1 + F
Broken: C-F in CN(C)C1CCCC(F)C1 115.3, H-H in [H][H] 104.1
Formed: C-H in CN(C)C1CCCCC1 98.9, F-H in F 136.3
ΔH = 219.4 - 235.2 = -15.8 kcal/mol

O=C(O)CC=CC=Cc1ccc(F)cc1 + OO → O=C(O)CC=CC=CO + Oc1ccc(F)cc1
Broken: C-C in O=C(O)CC=CC=Cc1ccc(F)cc1 118.8, O-O in OO 50.1
Formed: C-O in O=C(O)CC=CC=CO 109.8, C-O in Oc1ccc(F)cc1 111.1
ΔH = 168.9 - 220.9 = -52.0 kcal/mol

[N-]=[N+]=NC(=O)c1ccc(Br)cc1 + C → CN=[N+]=[N-] + O=Cc1ccc(Br)cc1
Broken: N-C in [N-]=[N+]=NC(=O)c1ccc(Br)cc1 79.3, C-H in C 104.7
Formed: N-C in CN=[N+]=[N-] 71.0, C-H in O=Cc1ccc(Br)cc1 91.1
ΔH = 184.0 - 162.1 = 21.9 kcal/mol